Computed reaction thermochemistry (isolated molecules, 298.15 K, from a machine-learned potential, ±3 kJ/mol)

reaction: reaction enthalpy (kJ/mol)
C[N+](C)([O-])CCc1cccs1 + nitric acid, O[N+](=O)[O-] ⇌ C[N+](C)([O-])CCc1ccc([N+](=O)[O-])s1 + water, O: -112.6
COc1cc(C#N)no1 + methane, C ⇌ hydrogen cyanide, C#N + COc1cc(C)no1: 6.1
NC12CNCCC1(C(Cl)Oc1ncno1)O2 + water, O ⇌ NC12CNCCC1(C(O)Oc1ncno1)O2 + hydrogen chloride, Cl: -15.5
C#CC(C=C)OC=CCCl + hydrogen, [H][H] ⇌ C=CC(C=C)OC=CCCl: -180.9
COc1cnc(CN)nc1 + chlorine, ClCl ⇌ COc1cnc(CN)nc1Cl + hydrogen chloride, Cl: -125.0
CC(C)(C)CC(=O)c1cccc(C(C)(C)C)c1 + chlorine, ClCl ⇌ CC(C)(C)CC(=O)c1ccc(Cl)c(C(C)(C)C)c1 + hydrogen chloride, Cl: -108.9
O=Cc1nc2ccc(Cc3ccccc3)cc2[nH]1 + chlorine, ClCl ⇌ O=Cc1nc2ccc(Cc3ccccc3)c(Cl)c2[nH]1 + hydrogen chloride, Cl: -123.2
[N-]=[N+]=NCCCN + acetylene, C#C ⇌ NCCCn1ccnn1: -281.9
CN(C)C(=O)C1(Oc2c[nH]nc2NO)CN1 + water, O ⇌ dimethylamine, CNC + O=C(O)C1(Oc2c[nH]nc2NO)CN1: 34.2
C=CC(=O)CC(C)=O + hydrogen bromide, Br ⇌ CC(=O)CC(=O)CCBr: -64.7
COC(C[N+](=O)[O-])(OC)C(C)C + chlorine, ClCl ⇌ COC(C[N+](=O)[O-])(OC)C(C)(C)Cl + hydrogen chloride, Cl: -109.4
NCC1CCN(Br)C1 + methane, C ⇌ CC1CCN(Br)C1 + methylamine, CN: 20.7